## Bond dissociation enthalpies, calculated (gas phase, 298.15 K, ±1.9 kJ/mol)

### CS(=O)(=O)C1CN1

bond  radicals formed            bond dissociation enthalpy (kJ/mol)
C-H   CS(=O)(=O)C1[CH]N1 + [H]   443
C-H   CS(=O)(=O)[C]1CN1 + [H]    439
C-H   [CH2]S(=O)(=O)C1CN1 + [H]  439
N-H   CS(=O)(=O)C1C[N]1 + [H]    401
C-S   C[S](=O)=O + [CH]1CN1      326
C-S   [CH3] + O=[S](=O)C1CN1     307

### NCOC(=O)NCBr

bond  radicals formed          bond dissociation enthalpy (kJ/mol)
N-H   NCOC(=O)[N]CBr + [H]     457
N-H   [NH]COC(=O)NCBr + [H]    434
C-O   NC[O] + O=[C]NCBr        422
C-N   NCO[C]=O + [NH]CBr       422
C-H   N[CH]OC(=O)NCBr + [H]    414
C-H   NCOC(=O)N[CH]Br + [H]    404
C-N   [NH]C(=O)OCN + [CH2]Br   399
C-N   [NH2] + [CH2]OC(=O)NCBr  381
C-O   [CH2]N + [O]C(=O)NCBr    373
C-Br  [CH2]NC(=O)OCN + [Br]    266

### CSC=CCC(C)C

bond  radicals formed        bond dissociation enthalpy (kJ/mol)
C-H   CSC=[C]CC(C)C + [H]    450
C-H   CS[C]=CCC(C)C + [H]    432
C-C   [CH]=CSC + [CH2]C(C)C  426
C-H   [CH2]C(C)CC=CSC + [H]  425
C-H   CSC=CC[C](C)C + [H]    406
C-H   [CH2]SC=CCC(C)C + [H]  391
C-C   C[CH]CC=CSC + [CH3]    371
C-S   C[S] + [CH]=CCC(C)C    357
C-H   CSC=C[CH]C(C)C + [H]   349
C-C   [CH2]C=CSC + C[CH]C    295
C-S   [CH3] + CC(C)CC=C[S]   276